# Bond dissociation enthalpies, computed (gas phase, 298.15 K, some bonds left out, ±0.5 kcal/mol)

## CC(=O)Nc1nc2ccc(C#N)cc2[nH]1

bond,radicals formed,bond dissociation enthalpy (kcal/mol)
C-C,[CH3] + N#Cc1ccc2nc(N[C]=O)[nH]c2c1,92.3
C-N,C[C]=O + N#Cc1ccc2nc([NH])[nH]c2c1,85.0
C-N,CC([NH])=O + N#Cc1ccc2n[c][nH]c2c1,122.4
C-C,CC(=O)Nc1nc2cc[c]cc2[nH]1 + [C]#N,135.3
C-H,[CH2]C(=O)Nc1nc2ccc(C#N)cc2[nH]1 + [H],97.9
C-H,CC(=O)Nc1nc2[c]cc(C#N)cc2[nH]1 + [H],115.1
C-H,CC(=O)Nc1nc2c[c]c(C#N)cc2[nH]1 + [H],114.8
C-H,CC(=O)Nc1nc2ccc(C#N)[c]c2[nH]1 + [H],115.5
N-H,CC(=O)NC1=Nc2ccc(C#N)cc2[N]1 + [H],98.4

## OCCSCC1CC1

bond,radicals formed,bond dissociation enthalpy (kcal/mol)
C-O,[OH] + [CH2]CSCC1CC1,94.9
C-C,[CH2]O + [CH2]SCC1CC1,81.1
C-S,[CH2]CO + [S]CC1CC1,75.7
C-S,OCC[S] + [CH2]C1CC1,71.5
C-C,[CH2]SCCO + [CH]1CC1,91.7
O-H,[O]CCSCC1CC1 + [H],106.7
C-H,O[CH]CSCC1CC1 + [H],93.1
C-H,OC[CH]SCC1CC1 + [H],94.3
C-H,OCCS[CH]C1CC1 + [H],92.1
C-H,OCCSC[C]1CC1 + [H],106.7
C-H,OCCSCC1[CH]C1 + [H],108.6

## CCCCC(C=O)CNC(C)=O

bond,radicals formed,bond dissociation enthalpy (kcal/mol)
C-C,[CH3] + [CH2]CCC(C=O)CNC(C)=O,89.2
C-C,[CH2]C + [CH2]CC(C=O)CNC(C)=O,88.4
C-C,[CH2]CC + [CH2]C(C=O)CNC(C)=O,89.5
C-C,[CH2]CCC + CC(=O)NC[CH]C=O,82.3
C-C,CCCC[CH]CNC(C)=O + [CH]=O,84.3
C-C,CCCC[CH]C=O + [CH2]NC(C)=O,75.4
C-N,[CH2]C(C=O)CCCC + CC([NH])=O,98.1
C-N,CCCCC(C=O)C[NH] + C[C]=O,99.5
C-C,CCCCC(C=O)CN[C]=O + [CH3],89.1
C-H,[CH2]CCCC(C=O)CNC(C)=O + [H],101.4
C-H,C[CH]CCC(C=O)CNC(C)=O + [H],98.0
C-H,CC[CH]CC(C=O)CNC(C)=O + [H],98.2
C-H,CCC[CH]C(C=O)CNC(C)=O + [H],98.6
C-H,CCCCC([C]=O)CNC(C)=O + [H],89.9
C-H,CCCCC([CH]NC(C)=O)C=O + [H],93.4
N-H,CCCCC(C=O)C[N]C(C)=O + [H],110.4
C-H,[CH2]C(=O)NCC(C=O)CCCC + [H],98.4